## Computed reaction thermochemistry (gas phase, 298.15 K, from a machine-learned potential, ±3 kJ/mol)

reaction	type	reaction enthalpy (kJ/mol)
O=C(O)C1CCC(Cl)CC1O = OC1CCCC(Cl)C1 + carbon dioxide (O=C=O)	loss of carbon dioxide	-15
O=C(O)C1CCC(Cl)CC1O + methylamine (CN) = CNC(=O)C1CCC(Cl)CC1O + water (O)	condensation of the acid with methylamine	-20
O=CC1CCC(C=O)C(c2ccccc2)C1 + methane (C) = formaldehyde (C=O) + CC1CCC(C=O)CC1c1ccccc1	exchange of groups with methane	39
O=CC1CCC(C=O)C(c2ccccc2)C1 + methanol (CO) = COC(O)C1CCC(C=O)CC1c1ccccc1	addition of methanol to the carbonyl group	-55
O=[N+]([O-])C1CC(C(F)(F)F)CCC1S + chlorine (ClCl) = O=[N+]([O-])C1CC(C(F)(F)F)C(Cl)CC1S + hydrogen chloride (Cl)	chlorination of a saturated carbon	-110
O=[N+]([O-])C1CC(C(F)(F)F)CCC1S + chlorine (ClCl) = O=[N+]([O-])C1CC(C(F)(F)F)CC(Cl)C1S + hydrogen chloride (Cl)	chlorination of a saturated carbon	-123
O=[N+]([O-])C1CC(Cl)CCC1Cc1ccccc1 + chlorine (ClCl) = O=[N+]([O-])C1CC(Cl)CCC1Cc1cccc(Cl)c1 + hydrogen chloride (Cl)	chlorination of the aromatic ring	-121
O=[N+]([O-])C1CC(Cl)CCC1Cc1ccccc1 + chlorine (ClCl) = O=[N+]([O-])C1CC(Cl)CCC1Cc1ccccc1Cl + hydrogen chloride (Cl)	chlorination of the aromatic ring	-123
O=[N+]([O-])C1CCC(Br)CC1Br + hydrogen chloride (Cl) = O=[N+]([O-])C1CCC(Br)CC1Cl + hydrogen bromide (Br)	exchange of bromine for chlorine	8
O=[N+]([O-])C1CCC(Br)CC1Br + chlorine (ClCl) = O=[N+]([O-])C1C(Cl)CC(Br)CC1Br + hydrogen chloride (Cl)	chlorination of a saturated carbon	-116
O=[N+]([O-])C1CCC(C2CC2)CC1Cl + 3 hydrogen ([H][H]) = NC1CCC(C2CC2)CC1Cl + 2 water (O)	reduction of the nitro group with hydrogen	-441
O=[N+]([O-])C1CCC(C2CC2)CC1Cl + chlorine (ClCl) = O=[N+]([O-])C1CCC(C2CC2Cl)CC1Cl + hydrogen chloride (Cl)	chlorination of a saturated carbon	-107
O=[N+]([O-])C1CCC(O)CC1[N+](=O)[O-] + 3 hydrogen ([H][H]) = NC1CCC(O)CC1[N+](=O)[O-] + 2 water (O)	reduction of the nitro group with hydrogen	-443
O=[N+]([O-])C1CCC(O)CC1[N+](=O)[O-] + chlorine (ClCl) = O=[N+]([O-])C1CCC(O)CC1(Cl)[N+](=O)[O-] + hydrogen chloride (Cl)	chlorination of a saturated carbon	-93
O=[N+]([O-])C1CCC(S)CC1C(F)(F)F + methane (C) = CC1CC(S)CCC1[N+](=O)[O-] + fluoroform (FC(F)F)	exchange of groups with methane	20
O=[N+]([O-])C1CCC(S)CC1C(F)(F)F + chlorine (ClCl) = O=[N+]([O-])C1C(Cl)CC(S)CC1C(F)(F)F + hydrogen chloride (Cl)	chlorination of a saturated carbon	-117
O=[N+]([O-])C1CCC(c2ccccc2)C(CO)C1 + nitric acid (O[N+](=O)[O-]) = O=[N+]([O-])c1ccc(C2CCC([N+](=O)[O-])CC2CO)cc1 + water (O)	nitration of the aromatic ring with nitric acid	-129
O=[N+]([O-])C1CCC(c2ccccc2)C(CO)C1 + methane (C) = CC1CC([N+](=O)[O-])CCC1c1ccccc1 + methanol (CO)	exchange of groups with methane	24
OC1CCC(C(F)(F)F)CC1O + chlorine (ClCl) = OC1CC(C(F)(F)F)CCC1(O)Cl + hydrogen chloride (Cl)	chlorination of a saturated carbon	-152
OC1CCC(C(F)(F)F)CC1O = O=C1CC(C(F)(F)F)CCC1O + hydrogen ([H][H])	loss of hydrogen from the alcohol	66
OC1CCC(Cc2ccccc2)C(O)C1 + nitric acid (O[N+](=O)[O-]) = O=[N+]([O-])c1ccccc1CC1CCC(O)CC1O + water (O)	nitration of the aromatic ring with nitric acid	-106
OC1CCC(Cc2ccccc2)C(O)C1 + chlorine (ClCl) = OC1CCC(Cc2ccccc2Cl)C(O)C1 + hydrogen chloride (Cl)	chlorination of the aromatic ring	-125
BrC1CCCC1Cc1ccccc1 + methane (C) = CC1CCCC1Br + toluene (Cc1ccccc1)	exchange of groups with methane	17
BrC1CCCC1Cc1ccccc1 + chlorine (ClCl) = ClC1(Cc2ccccc2)CCCC1Br + hydrogen chloride (Cl)	chlorination of a saturated carbon	-131